# Computed reaction thermochemistry (isolated molecules, 298.15 K, ±0.5 to 1 kcal/mol)

reaction,type,reaction enthalpy (kcal/mol),Gibbs energy of reaction (kcal/mol)
c1cnnc(CSc2cc3nscc3cn2)c1 + O[N+](=O)[O-] (nitric acid) → O=[N+]([O-])c1ccc(CSc2cc3nscc3cn2)nn1 + O (water),nitration of the aromatic ring with nitric acid,-26.1,-24.6
c1cnnc(CSc2cc3nscc3cn2)c1 + ClCl (chlorine) → Clc1cnnc(CSc2cc3nscc3cn2)c1 + Cl (hydrogen chloride),chlorination of the aromatic ring,-28.7,-27.8
c1cnnc(CSc2cc3nscc3cn2)c1 + OO (hydrogen peroxide) → O=S(Cc1cccnn1)c1cc2nscc2cn1 + O (water),oxidation of the sulfur atom with hydrogen peroxide,-53.1,-51.3
c1cnnc(CSc2cc3nscc3cn2)c1 + O[N+](=O)[O-] (nitric acid) → O=[N+]([O-])c1nc(SCc2cccnn2)cc2nscc12 + O (water),nitration of the aromatic ring with nitric acid,-29.5,-27.6
c1cnnc(CSc2cc3nscc3cn2)c1 + ClCl (chlorine) → ClC(Sc1cc2nscc2cn1)c1cccnn1 + Cl (hydrogen chloride),chlorination of a saturated carbon,-26.3,-25.8
c1cnnc(CSc2cc3nscc3cn2)c1 + C (methane) → CSc1cc2nscc2cn1 + Cc1cccnn1,exchange of groups with methane,3.1,-0.9
c1cnnc(CSc2cc3nscc3cn2)c1 + ClCl (chlorine) → Clc1snc2cc(SCc3cccnn3)ncc12 + Cl (hydrogen chloride),chlorination of the aromatic ring,-24.9,-24.2
ON=CC1CCSCS1 + C (methane) → C=NO + CC1CCSCS1,exchange of groups with methane,4.9,3.1
ON=CC1CCSCS1 + [H][H] (hydrogen) → ONCC1CCSCS1,hydrogenation of the C=N bond,-15.0,-6.5
ON=CC1CCSCS1 + OO (hydrogen peroxide) → O=S1CSCCC1C=NO + O (water),oxidation of the sulfur atom with hydrogen peroxide,-52.3,-50.8
ON=CC1CCSCS1 + OO (hydrogen peroxide) → O=S1CCC(C=NO)SC1 + O (water),oxidation of the sulfur atom with hydrogen peroxide,-52.6,-51.1
ON=CC1CCSCS1 + ClCl (chlorine) → ON=CC1CCSC(Cl)S1 + Cl (hydrogen chloride),chlorination of a saturated carbon,-27.0,-26.4
ON=CC1CCSCS1 + ClCl (chlorine) → ON=CC1(Cl)CCSCS1 + Cl (hydrogen chloride),chlorination of a saturated carbon,-29.1,-28.2
C#CCC(=N)OC + C (methane) → C#CC (propyne) + COC(C)=N,exchange of groups with methane,1.3,-0.1
C#CCC(=N)OC + [H][H] (hydrogen) → C#CCC(N)OC,hydrogenation of the C=N bond,-12.8,-4.1
C#CCC(=N)OC + ClCl (chlorine) → C#CC(Cl)C(=N)OC + Cl (hydrogen chloride),chlorination of a saturated carbon,-22.3,-21.8
C#CCC(=N)OC + ClCl (chlorine) → C#CCC(=N)OCCl + Cl (hydrogen chloride),chlorination of a saturated carbon,-27.6,-27.1
C#CCC(=N)OC + [H][H] (hydrogen) → C=CCC(=N)OC,hydrogenation of the C#C bond to C=C,-40.4,-31.6
C#CCC(=N)OC + C (methane) → C#C (acetylene) + CCC(=N)OC,exchange of groups with methane,7.0,6.9